Computed isomers (gas phase, 298.15 K)

**C6H7NOS (±0.8 kJ/mol)**

| isomer | relative enthalpy (kJ/mol) |
| --- | --- |
| CC#C[C@H]1NC(=O)[C@@H]1S | 0.0 |
| CC#C[C@H]1NC(=O)[C@H]1S | 0.5 |

**C5H10N2O3 (±0.8 kJ/mol)**

| isomer | relative enthalpy (kJ/mol) |
| --- | --- |
| CC(=O)N/C(CCO)=N\O | 0.0 |
| CC(=O)N/C(CCO)=N/O | 11.1 |

**C18H21N3O2S (±1.4 kJ/mol)**

| isomer | relative enthalpy (kJ/mol) |
| --- | --- |
| C[C@H]1CC[C@@](C(=O)c2cc(O)c3nscc3n2)([C@@H](C)C#CCN)C1 | 0.0 |
| C[C@H]1CC[C@](C(=O)c2cc(O)c3nscc3n2)([C@@H](C)C#CCN)C1 | 1.7 |
| C[C@H]1CC[C@@](C(=O)c2cc(O)c3nscc3n2)([C@H](C)C#CCN)C1 | 2.3 |
| C[C@H]1CC[C@](C(=O)c2cc(O)c3nscc3n2)([C@H](C)C#CCN)C1 | 3.6 |

**C13H14ClN3OS (±3 kJ/mol)**

| isomer | relative enthalpy (kJ/mol) |
| --- | --- |
| CCc1sc(Cl)nc1C(=O)Nc1ccccc1CN | 0.0 |
| O=C(C[C@H]1CCS[C@H](Cl)C1)c1nc2ncccc2[nH]1 | 5.2 |

**C11H17NO6 (±1.2 kJ/mol)**

| isomer | relative enthalpy (kJ/mol) |
| --- | --- |
| CN[C@H]1[C@H](O)[C@@H](C(=O)OC)[C@H](C=O)[C@@H](C=O)[C@H]1O | 0.0 |
| CN[C@H]1[C@H](O)[C@H](C(=O)OC)[C@H](C=O)[C@H](C=O)[C@H]1O | 6.9 |
| CN[C@H]1[C@H](O)[C@H](C(=O)OC)[C@H](C=O)[C@@H](C=O)[C@H]1O | 11.3 |
| CN[C@H]1[C@H](O)[C@H](C=O)[C@H](C=O)[C@@H](C(=O)OC)[C@@H]1O | 16.3 |

**C8H8F6O2 (±1.1 kJ/mol)**

| isomer | relative enthalpy (kJ/mol) |
| --- | --- |
| CCC(=O)[C@]1(C(F)(F)F)C[C@@H]1OC(F)(F)F | 0.0 |
| CCC(=O)[C@]1(C(F)(F)F)C[C@H]1OC(F)(F)F | 3.8 |

**C9H9NOS (±0.9 kJ/mol)**

| isomer | relative enthalpy (kJ/mol) |
| --- | --- |
| CC#CC/C(=N\O)c1cccs1 | 0.0 |
| CC#CC/C(=N/O)c1cccs1 | 5.1 |

**C5H6FN (±0.7 kJ/mol)**

| isomer | relative enthalpy (kJ/mol) |
| --- | --- |
| N#CC[C@H]1C[C@@H]1F | 0.0 |
| N#CC[C@H]1C[C@H]1F | 1.4 |